**Bonds broken and formed (calculated, isolated molecules, 298.15 K, bond dissociation enthalpies in kcal/mol, machine-learned potential, ±0.6 kcal/mol)**

CC(N)(C#N)C(=O)O + CCl -> COC(=O)C(C)(N)C#N + Cl; broken O-H in CC(N)(C#N)C(=O)O 110.5, C-Cl in CCl 83.6; formed O-C in COC(=O)C(C)(N)C#N 89.5, H-Cl in Cl 103.0; ΔH 194.1 - 192.5 = 1.6 kcal/mol

COC(=O)CN=CCC(C)=O + [H][H] -> CO + CC(=O)CC=NCC=O; broken O-C in COC(=O)CN=CCC(C)=O 100.4, H-H in [H][H] 104.1; formed O-H in CO 104.7, C-H in CC(=O)CC=NCC=O 89.7; ΔH 204.5 - 194.4 = 10.1 kcal/mol

COC(=O)c1ccc2c(CO)c[nH]c2c1 + ClCl -> Cl + COC(=O)c1ccc2c(CO)c(Cl)[nH]c2c1; broken H-C in COC(=O)c1ccc2c(CO)c[nH]c2c1 119.2, Cl-Cl in ClCl 57.8; formed H-Cl in Cl 103.0, C-Cl in COC(=O)c1ccc2c(CO)c(Cl)[nH]c2c1 101.8; ΔH 177.0 - 204.8 = -27.8 kcal/mol

COC(=O)c1cccc2cc(OC(C)=O)[nH]c12 + O -> COO + CC(=O)Oc1cc2cccc(C=O)c2[nH]1; broken O-C in COC(=O)c1cccc2cc(OC(C)=O)[nH]c12 101.2, O-H in O 118.6; formed O-O in COO 44.1, C-H in CC(=O)Oc1cc2cccc(C=O)c2[nH]1 92.3; ΔH 219.8 - 136.4 = 83.4 kcal/mol